# Reaction enthalpies from bond strengths, calculated (gas phase, 298.15 K, bond dissociation enthalpies in kJ/mol, ±2 kJ/mol)

CC(=O)C(=O)C[SiH3] + hydrogen chloride, Cl → acetyl chloride, CC(=O)Cl + O=CC[SiH3]
Broken: C-C in CC(=O)C(=O)C[SiH3] 308.7, Cl-H in hydrogen chloride, Cl 431.1
Formed: C-Cl in acetyl chloride, CC(=O)Cl 352.4, C-H in O=CC[SiH3] 371.7
ΔH = 739.8 - 724.1 = 15.7 kJ/mol

CC(=O)OCSCCl + water, O → OCCl + CC(=O)OCS
Broken: C-S in CC(=O)OCSCCl 298.2, O-H in water, O 496.4
Formed: C-O in OCCl 395.7, S-H in CC(=O)OCS 367.6
ΔH = 794.6 - 763.3 = 31.3 kJ/mol

fluorocyclohexane, FC1CCCCC1 + hydrogen peroxide, OO → water, O + OC1CCCCC1F
Broken: H-C in fluorocyclohexane, FC1CCCCC1 419.2, O-O in hydrogen peroxide, OO 209.5
Formed: H-O in water, O 496.4, C-O in OC1CCCCC1F 408.6
ΔH = 628.7 - 905.0 = -276.3 kJ/mol

FC(F)c1nccnn1 + hydrogen chloride, Cl → Clc1nccnn1 + FCF
Broken: C-C in FC(F)c1nccnn1 425.3, Cl-H in hydrogen chloride, Cl 431.1
Formed: C-Cl in Clc1nccnn1 390.5, C-H in FCF 425.1
ΔH = 856.4 - 815.6 = 40.8 kJ/mol

CCC(C)CN(C)C + hydrogen sulfide, S → CCS + CCCN(C)C
Broken: C-C in CCC(C)CN(C)C 362.1, S-H in hydrogen sulfide, S 380.5
Formed: C-S in CCS 310.7, C-H in CCCN(C)C 411.2
ΔH = 742.6 - 721.9 = 20.7 kJ/mol

N#Cc1c[nH]nn1 + chlorine, ClCl → hydrogen chloride, Cl + N#Cc1nn[nH]c1Cl
Broken: H-C in N#Cc1c[nH]nn1 514.2, Cl-Cl in chlorine, ClCl 242.0
Formed: H-Cl in hydrogen chloride, Cl 431.1, C-Cl in N#Cc1nn[nH]c1Cl 422.0
ΔH = 756.2 - 853.1 = -96.9 kJ/mol

O=CN1CCOCC1 + water, O → O=CN1CCOC(O)C1 + hydrogen, [H][H]
Broken: C-H in O=CN1CCOCC1 407.2, O-H in water, O 496.4
Formed: C-O in O=CN1CCOC(O)C1 419.6, H-H in hydrogen, [H][H] 435.4
ΔH = 903.6 - 855.0 = 48.6 kJ/mol

CSCC1CCC1 + ammonia, N → CSCN + cyclobutane, C1CCC1
Broken: C-C in CSCC1CCC1 347.0, N-H in ammonia, N 448.6
Formed: C-N in CSCN 332.5, C-H in cyclobutane, C1CCC1 417.6
ΔH = 795.6 - 750.1 = 45.5 kJ/mol